**Conformers of CC[C@H](OC)[Si](C)(C)c1nc[nH]c1/C=N\O, calculated (gas phase, atoms numbered as in the SMILES, hydrogens last, ±0.1 kcal/mol)**

| conformer | shape | ΔE (kcal/mol) |
| --- | --- | --- |
| 1 | C1-C2-C3-O4 58°; C2-C3-O4-C5 65°; C2-C3-Si6-C7 -47°; C3-Si6-C9-N10 -116°; N12-C13-C14-N15 -3°; hydrogen bond N12-H···O16 2.06 Å | 0.00 |
| 2 | C1-C2-C3-O4 62°; C2-C3-O4-C5 78°; C2-C3-Si6-C7 83°; C3-Si6-C9-N10 119°; N12-C13-C14-N15 1°; hydrogen bond N12-H···O16 2.06 Å | 0.59 |
| 3 | C1-C2-C3-O4 -63°; C2-C3-O4-C5 127°; C2-C3-Si6-C7 -69°; C3-Si6-C9-N10 -126°; N12-C13-C14-N15 -4°; hydrogen bond N12-H···O16 2.06 Å | 0.71 |
| 4 | C1-C2-C3-O4 -66°; C2-C3-O4-C5 131°; C2-C3-Si6-C7 171°; C3-Si6-C9-N10 -6°; N12-C13-C14-N15 0°; hydrogen bond N12-H···O16 2.08 Å | 1.74 |
| 5 | C1-C2-C3-O4 -103°; C2-C3-O4-C5 65°; C2-C3-Si6-C7 -66°; C3-Si6-C9-N10 -118°; N12-C13-C14-N15 -3°; hydrogen bond N12-H···O16 2.06 Å | 2.06 |